**Computed bond lengths and angles (isolated molecules, atoms numbered as in the SMILES, hydrogens last)**

**CNC1CCCNCCC1**

bond,length (Å)
C1-N2,1.456
N2-C3,1.469
C3-C4,1.535
C4-C5,1.524
C5-C6,1.520
C6-N7,1.458
N7-C8,1.464
C8-C9,1.525
C9-C10,1.528
C10-C3,1.534

angle,value (degrees)
C1-N2-C3,113.2
N2-C3-C4,107.9
N2-C3-C10,108.3
C4-C3-C10,113.7
C3-C4-C5,117.5
C4-C5-C6,116.0
C5-C6-N7,112.8
C6-N7-C8,114.7
N7-C8-C9,112.7
C8-C9-C10,117.3
C9-C10-C3,115.0

**CCO[C@H]1CC[C@H](OC)O[C@H]1CCC[C@]12CCC[C@H]1CSC2**

bond,length (Å)
C1-C2,1.509
C2-O3,1.413
O3-C4,1.416
C4-C5,1.525
C5-C6,1.523
C6-C7,1.515
C7-O8,1.404
O8-C9,1.415
C7-O10,1.408
O10-C11,1.428
C11-C12,1.513
C12-C13,1.523
C13-C14,1.523
C14-C15,1.530
C15-C16,1.533
C16-C17,1.547
C17-C18,1.544
C18-C19,1.531
C19-C20,1.520
C20-S21,1.827
S21-C22,1.821
C11-C4,1.523
C19-C15,1.535
C22-C15,1.537

angle,value (degrees)
C1-C2-O3,107.9
C2-O3-C4,113.7
O3-C4-C5,112.2
O3-C4-C11,108.1
C5-C4-C11,109.4
C4-C5-C6,109.8
C5-C6-C7,110.5
C6-C7-O8,107.7
C6-C7-O10,111.9
O8-C7-O10,111.9
C7-O8-C9,112.6
C7-O10-C11,114.1
O10-C11-C12,106.7
O10-C11-C4,111.3

**CCO[C@H]1CC[C@H](OC)O[C@@H]1CCC[C@]12CCC[C@H]1CSC2**

bond,length (Å)
C1-C2,1.516
C2-O3,1.420
O3-C4,1.417
C4-C5,1.521
C5-C6,1.524
C6-C7,1.511
C7-O8,1.382
O8-C9,1.417
C7-O10,1.417
O10-C11,1.424
C11-C12,1.520
C12-C13,1.524
C13-C14,1.523
C14-C15,1.526
C15-C16,1.532
C16-C17,1.545
C17-C18,1.545
C18-C19,1.532
C19-C20,1.521
C20-S21,1.827
S21-C22,1.821
C11-C4,1.527
C19-C15,1.536
C22-C15,1.536

angle,value (degrees)
C1-C2-O3,112.3
C2-O3-C4,113.9
O3-C4-C5,110.7
O3-C4-C11,108.9
C5-C4-C11,110.2
C4-C5-C6,110.7
C5-C6-C7,109.5
C6-C7-O8,108.9
C6-C7-O10,110.7
O8-C7-O10,108.4
C7-O8-C9,113.1
C7-O10-C11,112.8
O10-C11-C12,107.4
O10-C11-C4,108.3

**O=C(OCS)c1nnsc1Cl**

bond,length (Å)
O1=C2,1.206
C2-O3,1.335
O3-C4,1.433
C4-S5,1.795
C2-C6,1.480
C6:N7,1.368
N7:N8,1.281
N8:S9,1.692
S9:C10,1.693
C10-Cl11,1.692
C10:C6,1.378

angle,value (degrees)
O1-C2-O3,124.8
O1-C2-C6,123.6
O3-C2-C6,111.7
C2-O3-C4,114.5
O3-C4-S5,113.9
C2-C6-N7,121.1
C2-C6-C10,125.6
N7-C6-C10,113.2
C6-N7-N8,114.5
N7-N8-S9,111.7
N8-S9-C10,92.4
S9-C10-Cl11,122.5
S9-C10-C6,108.2
Cl11-C10-C6,129.3

**CN(C)CN[C@H]1CCS[C@](NN)(C(N)=O)C1**

bond,length (Å)
C1-N2,1.450
N2-C3,1.453
N2-C4,1.451
C4-N5,1.446
N5-C6,1.462
C6-C7,1.525
C7-C8,1.517
C8-S9,1.809
S9-C10,1.823
C10-N11,1.462
N11-N12,1.424
C10-C13,1.545
C13-N14,1.350
C13=O15,1.218
C10-C16,1.539
C16-C6,1.536

angle,value (degrees)
C1-N2-C3,110.4
C1-N2-C4,110.3
C3-N2-C4,111.2
N2-C4-N5,110.8
C4-N5-C6,113.7
N5-C6-C7,109.8
N5-C6-C16,114.7
C7-C6-C16,111.5
C6-C7-C8,112.3
C7-C8-S9,112.3
C8-S9-C10,99.1
S9-C10-N11,109.6
S9-C10-C13,109.3
S9-C10-C16,112.0

**CN(C)CN[C@H]1CCS[C@@](NN)(C(N)=O)C1**

bond,length (Å)
C1-N2,1.454
N2-C3,1.451
N2-C4,1.447
C4-N5,1.447
N5-C6,1.456
C6-C7,1.529
C7-C8,1.520
C8-S9,1.806
S9-C10,1.826
C10-N11,1.454
N11-N12,1.422
C10-C13,1.543
C13-N14,1.351
C13=O15,1.217
C10-C16,1.535
C16-C6,1.525

angle,value (degrees)
C1-N2-C3,110.2
C1-N2-C4,111.3
C3-N2-C4,110.3
N2-C4-N5,109.8
C4-N5-C6,115.2
N5-C6-C7,114.2
N5-C6-C16,107.4
C7-C6-C16,111.6
C6-C7-C8,112.3
C7-C8-S9,112.7
C8-S9-C10,98.0
S9-C10-N11,109.3
S9-C10-C13,109.1
S9-C10-C16,111.3